## Reaction enthalpies from bond strengths (calculated, gas phase, 298.15 K, bond dissociation enthalpies in kcal/mol, machine-learned potential, ±0.5 kcal/mol)

BrCC=CC1CO1 + O -> OC1CO1 + C=CCBr: ΔH 9.7 kcal/mol
  broken: C-C in BrCC=CC1CO1 108.3, O-H in O 118.6
  formed: C-O in OC1CO1 105.5, C-H in C=CCBr 111.7

CC(=O)OCNC(=O)C(N)C(C)=O + O -> CC(=O)OCNC(=O)C(N)O + CC=O: ΔH 10.4 kcal/mol
  broken: C-C in CC(=O)OCNC(=O)C(N)C(C)=O 69.0, O-H in O 118.6
  formed: C-O in CC(=O)OCNC(=O)C(N)O 88.1, C-H in CC=O 89.1

NC(=O)N1CCN(F)CC1 + CCl -> C + NC(=O)N1CCN(F)C(Cl)C1: ΔH -6.0 kcal/mol
  broken: H-C in NC(=O)N1CCN(F)CC1 97.5, C-Cl in CCl 83.6
  formed: H-C in C 104.7, C-Cl in NC(=O)N1CCN(F)C(Cl)C1 82.4